**Tautomers (computed, isolated molecules, 298.15 K, from a machine-learned potential, ±0.02 eV)**

tautomer A: tautomer B; ΔH (A to B) (eV); ΔG (A to B) (eV)
COC(=O)CC(=O)N(C)CBr: COC(=O)C=C(O)N(C)CBr; 0.191; 0.251
COC(=O)CC(=O)N(C)CBr: COC(O)=CC(=O)N(C)CBr; 0.335; 0.387
COC(=O)CC(=O)N(C)CC#N: COC(O)=CC(=O)N(C)CC#N; 0.339; 0.370
COC(=O)CC(=O)N(C)CC#N: COC(=O)C=C(O)N(C)CC#N; 0.229; 0.271
COC(=O)CC(=O)N(C)CC(C)=O: COC(O)=CC(=O)N(C)C=C(C)O; 0.681; 0.701
COC(=O)CC(=O)N(C)CC(C)=O: COC(=O)C=C(O)N(C)CC(C)=O; 0.252; 0.280
COC(=O)CC(=O)N(C)CC(C)=O: C=C(O)CN(C)C(=O)C=C(O)OC; 0.870; 0.900
COC(=O)CC(=O)N(C)CC(C)=O: COC(O)=CC(=O)N(C)CC(C)=O; 0.360; 0.377
COC(=O)CC(=O)N(C)CC(N)=O: COC(=O)C=C(O)N(C)CC(=N)O; 0.832; 0.853
COC(=O)CC(=O)N(C)CC(N)=O: COC(O)=CC(=O)N(C)C=C(N)O; 1.378; 1.397
COC(=O)CC(=O)N(C)CC(N)=O: COC(=O)CC(=O)N(C)C=C(N)O; 0.981; 0.991
COC(=O)CC(=O)N(C)CC(N)=O: COC(=O)C=C(O)N(C)C=C(N)O; 1.232; 1.240
COC(=O)CC(=O)N(C)CC=O: COC(O)=CC(=O)N(C)CC=O; 0.380; 0.378
COC(=O)CC(=O)N(C)CC=O: COC(=O)C=C(O)N(C)CC=O; 0.268; 0.271
COC(=O)CC(=O)N(C)CC=O: COC(O)=CC(=O)N(C)C=CO; 0.514; 0.575
COC(=O)CC(=O)N(C)CC=O: COC(=O)CC(=O)N(C)C=CO; 0.178; 0.209
COC(=O)CC(=O)N(C)CCC(=O)O: COC(O)=CC(=O)N(C)CC=C(O)O; 1.414; 1.397
COC(=O)CC(=O)N(C)CCC(=O)O: COC(=O)CC(=O)N(C)CC=C(O)O; 0.782; 0.780
COC(=O)CC(=O)N(C)CCC(=O)O: COC(=O)C=C(O)N(C)CCC(=O)O; 0.170; 0.185
COC(=O)CC(=O)N(C)CCC(=O)O: COC(O)=CC(=O)N(C)CCC(=O)O; 0.359; 0.346